Enthalpies of isomers, computed (isolated molecules, 298.15 K, from a machine-learned potential, ±1.7 kJ/mol):

C12H15F2NO4S:

isomer,ΔH relative to the lowest isomer listed (kJ/mol)
C[C@H]1CCO[C@@H](NS(=O)(=O)c2cccc(C(F)F)c2)O1,0
C[C@H]1CCO[C@H](NS(=O)(=O)c2cccc(C(F)F)c2)O1,1

C8H6O2:

isomer,ΔH relative to the lowest isomer listed (kJ/mol)
c1coc(-c2ccco2)c1 (2-(2-furyl)furan),0
C#Cc1ccc(OO)cc1,302

C5H12O3S:

isomer,ΔH relative to the lowest isomer listed (kJ/mol)
C[S@](=O)[C@H](O)CCCO,59
CO[C@H](C)CS(C)(=O)=O,40
CCC[C@H](O)S(C)(=O)=O,0
C[S@](=O)C[C@H](O)CCO,53